# Reaction enthalpies from bond strengths, calculated (isolated molecules, 298.15 K, bond dissociation enthalpies in kJ/mol, ±2 kJ/mol)

CCN=C(COC)OC + [H][H] (hydrogen) → CCN=C(CO)OC + C (methane)
Broken: O-C in CCN=C(COC)OC 351, H-H in [H][H] (hydrogen) 435
Formed: O-H in CCN=C(CO)OC 444, C-H in C (methane) 438
ΔH = 786 - 882 = -96 kJ/mol